Calculated heats of reaction (isolated molecules, 298.15 K, from a machine-learned potential, ±3 kJ/mol):

reaction: type, ΔH (kJ/mol)
CN(C)C(Cl)OC(=O)CC(N)=O + Cl = CN(C)COC(=O)CC(N)=O + ClCl: reverse of the chlorination of a saturated carbon, 130
CCC(N)=O + CN(C)COC=O = CN(C)COC(=O)CC(N)=O + C: reverse of the exchange of groups with methane, -43
C=COCC=Cc1ccc(C)c(Cl)c1 + Cl = C=COCC=Cc1ccc(C)cc1 + ClCl: reverse of the chlorination of the aromatic ring, 127
Cc1ccc(C=CCOCCBr)cc1 = C=COCC=Cc1ccc(C)cc1 + Br: reverse of the addition of hydrogen bromide to the C=C bond, 53
Cc1c(Cl)cncc1[N+](=O)[O-] + O = Cc1ccncc1Cl + O[N+](=O)[O-]: reverse of the nitration of the aromatic ring with nitric acid, 102
ClCc1ccncc1Cl + Cl = Cc1ccncc1Cl + ClCl: reverse of the chlorination of a saturated carbon, 104
CN(C)COC(Cl)CN + Cl = CN(C)COCCN + ClCl: reverse of the chlorination of a saturated carbon, 147
CCN + COCN(C)C = CN(C)COCCN + C: reverse of the exchange of groups with methane, -27